Computed positions (bohr) and forces (hartree/bohr, ±0.00018), distorted molecules. Atoms in the order of the SMILES, hydrogens last

**C[C@H](CCC(N)=O)P(C)(C)=O**

Energy above the relaxed shape: 0.3382 hartree

27
positions, forces
C -3.871 1.817 0.276 0.0277 0.0760 0.0314
C -1.692 0.145 0.050 0.0960 -0.0413 -0.0986
C -1.089 -2.048 2.128 -0.1584 -0.0209 -0.1921
C 0.613 -3.909 1.129 -0.0136 -0.0168 0.2336
C 0.283 -5.347 -0.901 -0.0906 -0.1065 -0.0237
N 1.837 -4.687 -2.602 -0.1050 -0.1638 -0.0717
O -1.263 -7.165 -0.913 0.0233 0.0339 -0.0213
P 1.676 1.906 -0.595 -0.0634 -0.0090 0.0141
C 0.725 4.548 -2.827 0.2063 0.0215 0.1535
C 2.144 3.260 2.393 0.0546 0.0403 0.0992
O 3.835 0.226 -1.265 -0.0118 0.0107 -0.0123
H -3.892 3.422 -1.356 -0.0092 -0.0425 0.0431
H -5.520 0.785 0.667 -0.0299 -0.0115 -0.0125
H -3.574 2.786 2.283 -0.0079 -0.0050 -0.0401
H -1.704 -0.863 -2.260 -0.0050 0.0210 0.0667
H -3.294 -2.912 1.723 0.0555 0.0120 0.0322
H -1.135 -0.942 3.543 0.0187 0.0529 0.1258
H 0.329 -5.449 3.041 0.0167 0.0317 -0.0523
H 2.384 -3.317 1.407 0.0730 0.0234 0.0013
H 1.432 -5.159 -4.280 -0.0106 -0.0320 -0.0604
H 2.901 -3.504 -2.591 0.1621 0.1939 0.0252
H -0.091 3.667 -4.040 -0.0861 -0.0926 -0.1676
H 2.831 5.275 -2.870 -0.0383 -0.0139 -0.0304
H -0.121 6.028 -2.101 -0.0544 0.0650 0.0441
H 4.002 4.742 2.637 -0.0521 -0.0382 -0.0169
H 0.461 4.348 3.269 0.0248 -0.0184 -0.0202
H 2.814 1.766 4.065 -0.0222 0.0304 -0.0504

**C=CC[C@H]1COC(=O)[C@@H]1CCO**

Energy above the relaxed shape: 0.1701 hartree

26
positions, forces
C -4.224 -1.290 6.056 -0.1195 -0.0510 -0.0234
C -2.287 -0.165 5.139 0.0402 0.0136 -0.0436
C -2.025 0.576 2.351 0.0725 -0.0652 0.0732
C 0.235 -0.776 1.065 -0.0757 -0.0073 -0.0229
C -0.282 -3.789 0.583 0.0484 0.0711 0.0464
O 1.256 -4.340 -1.546 -0.0143 -0.0484 0.0289
C 1.959 -2.296 -2.665 -0.0655 0.0890 0.0300
O 3.052 -2.159 -4.552 0.0601 -0.0186 -0.0764
C 0.506 0.348 -1.582 0.0241 -0.1631 0.0041
C 2.042 2.471 -1.869 0.0698 0.0268 -0.0799
C 2.462 3.719 -4.758 -0.1533 -0.1398 0.0561
O 4.056 2.606 -6.204 0.0677 -0.0746 -0.0497
H -6.286 -1.994 4.831 0.0686 0.0298 0.0311
H -4.436 -1.878 7.944 0.0040 -0.0050 0.0211
H -0.649 -0.026 6.349 0.0037 0.0090 0.0010
H -1.510 2.389 2.354 0.0157 0.0791 -0.0029
H -3.711 0.385 1.558 -0.0706 -0.0142 -0.0442
H 1.901 -0.343 2.051 0.0245 -0.0040 0.0179
H 0.141 -4.725 2.373 0.0183 -0.0105 -0.0112
H -2.211 -4.040 0.472 -0.0432 -0.0084 -0.0279
H -1.161 0.051 -2.684 -0.0190 0.0158 -0.0053
H 1.072 3.673 -0.808 -0.0292 0.0782 0.0441
H 3.927 2.224 -1.145 0.0072 -0.0036 0.0090
H 0.385 3.291 -5.526 0.0284 0.0226 0.0103
H 2.649 5.467 -4.410 0.0252 0.1339 0.0125
H 3.680 0.703 -6.182 0.0121 0.0449 0.0019